## Bond strengths, calculated (gas phase, 298.15 K, some bonds left out, machine-learned potential, ±0.5 kcal/mol)

### COC12CCCC1(S(C)(=O)=O)CCN2

bond,radicals formed,bond dissociation enthalpy (kcal/mol)
C-H,[CH2]S(=O)(=O)C12CCCC1(OC)NCC2 + [H],103.8
C-H,COC12[CH]CCC1(S(C)(=O)=O)CCN2 + [H],99.2
C-H,[CH2]OC12CCCC1(S(C)(=O)=O)CCN2 + [H],97.4
C-H,COC12C[CH]CC1(S(C)(=O)=O)CCN2 + [H],97.1
C-H,COC12CC[CH]C1(S(C)(=O)=O)CCN2 + [H],96.0
N-H,COC12CCCC1(S(C)(=O)=O)CC[N]2 + [H],96.0
C-H,COC12CCCC1(S(C)(=O)=O)C[CH]N2 + [H],91.9
C-O,C[O] + CS(=O)(=O)C12CCC[C]1NCC2,81.9
C-O,[CH3] + CS(=O)(=O)C12CCCC1([O])NCC2,80.9
C-S,COC12CCC[C]1CCN2 + C[S](=O)=O,71.4
C-S,COC12CCCC1([S](=O)=O)CCN2 + [CH3],70.9

### COC12CCCC1SCS2

bond,radicals formed,bond dissociation enthalpy (kcal/mol)
C-H,COC12[CH]CCC1SCS2 + [H],98.6
C-H,[CH2]OC12CCCC1SCS2 + [H],97.9
C-H,COC12C[CH]CC1SCS2 + [H],97.6
C-H,COC12CC[CH]C1SCS2 + [H],97.4
C-H,COC12CCC[C]1SCS2 + [H],91.0
C-H,COC12CCCC1S[CH]S2 + [H],88.0
C-O,C[O] + C1C[C]2SCSC2C1,80.5
C-O,[CH3] + [O]C12CCCC1SCS2,79.0